# Calculated geometry (isolated molecules, Å, at the energy minimum)

## O=[N+]([O-])c1occc1O[C@H]1CC[C@@]1(F)S, C8H8FNO4S

Rotational constants (GHz): 1.016, 0.341, 0.304

23
C8H8FNO4S
O 2.354 -1.830 -1.724
H 3.928 -0.669 -1.086
F 0.749 1.741 1.871
O 0.834 -3.674 -2.777
C 1.012 -1.754 -1.587
H 0.245 -1.165 1.820
H -0.243 1.724 -0.433
H -2.719 1.941 -0.284
O -0.973 -2.703 -2.032
O -0.605 -0.307 -0.542
C -0.436 1.076 1.614
S -0.570 -0.421 2.579
H 2.008 0.894 0.063
C -2.210 1.300 0.426
C 2.858 -0.760 -1.076
H -2.789 0.399 0.611
H -1.444 2.983 1.624
N 0.241 -2.788 -2.178
C -0.762 0.930 0.110
C 1.878 0.003 -0.524
C 0.651 -0.650 -0.861
C -1.705 1.934 1.745
H -2.302 1.798 2.641

## COCCOC(=O)OCCCl, C6H11ClO4

Rotational constants (GHz): 2.798, 0.279, 0.270

22
C6H11ClO4
H -1.540 -1.024 3.673
H 3.081 0.048 -3.683
H 3.563 -0.956 -2.296
C 0.621 1.254 -0.771
Cl -4.360 -1.224 3.226
H 2.460 -1.609 -3.526
O -0.671 -0.502 1.934
H -2.076 0.553 3.040
C -2.990 -1.148 2.091
C 2.742 -0.716 -2.977
O -1.499 1.278 0.809
H -2.739 -2.165 1.808
C -0.650 0.444 0.991
H 0.708 2.254 -0.349
O 0.470 0.304 0.294
H 2.694 0.733 -0.842
H -3.311 -0.582 1.223
C -1.826 -0.474 2.782
O 1.603 -0.285 -2.270
C 1.859 0.885 -1.535
H 2.117 1.713 -2.206
H -0.255 1.216 -1.416

## O=C(O)N(O)O, CH3NO4

Rotational constants (GHz): 5.574, 3.782, 2.437

9
CH3NO4
H -0.330 -2.199 1.022
O -1.234 -0.987 -0.721
O -0.025 1.199 -1.326
O 0.249 -1.435 0.917
N 0.545 0.435 -0.321
O 0.566 1.179 0.883
H -0.979 1.016 -1.295
C -0.262 -0.712 -0.073
H 1.470 1.504 0.914

## COCC1=CCC[C@H]1C, C8H14O

Rotational constants (GHz): 2.459, 1.216, 0.974

23
C8H14O
C -1.643 -0.721 -1.541
H 0.085 1.740 1.879
O 2.169 -0.027 1.001
H -1.287 2.567 1.140
C -0.843 1.590 1.328
H -1.238 -0.568 -2.546
C -1.866 0.614 -0.810
H 1.325 -1.918 1.082
H 3.710 0.376 -0.235
C -0.592 0.853 0.021
H -2.706 0.506 -0.121
C -0.050 -0.550 0.188
H -0.351 -2.444 -0.768
H -2.093 1.440 -1.482
H 3.175 -1.320 -0.268
H -1.532 1.023 1.958
C 2.843 -0.278 -0.213
C 1.035 -0.864 1.166
H 2.210 -0.070 -1.079
H 0.135 1.430 -0.563
H -2.561 -1.297 -1.654
H 0.696 -0.683 2.186
C -0.620 -1.400 -0.670

## COC(=O)c1cc(Cl)cc(OC)c1, C9H9ClO3

Rotational constants (GHz): 0.746, 0.518, 0.307

22
C9H9ClO3
C -0.751 -0.180 -0.377
C 3.859 1.050 -0.774
H 4.672 1.233 -0.082
H -0.798 -0.138 -1.453
H -3.019 0.227 -1.882
H 3.643 1.939 -1.361
H 1.546 0.300 2.096
C -1.850 -0.508 0.407
C -1.733 -0.547 1.800
O -3.077 -0.805 -0.082
O 2.732 0.710 0.041
C -0.514 -0.256 2.382
O 1.542 0.504 -1.849
C -3.228 -0.769 -1.491
H 4.099 0.230 -1.445
H -2.573 -1.495 -1.973
C 0.603 0.076 1.624
Cl -0.374 -0.306 4.107
C 1.610 0.456 -0.646
C 0.466 0.110 0.242
H -4.263 -1.027 -1.685
H -2.592 -0.804 2.400

## C#CC[C@H](O)C(=O)C[C@H]1CO1, C8H10O3

Rotational constants (GHz): 1.462, 1.030, 0.869

21
C8H10O3
H 1.797 -1.886 1.225
H -1.085 0.216 3.504
O -1.241 1.463 -0.150
C -1.421 0.789 -1.402
H -0.610 -0.690 -2.689
C 0.423 -0.831 -0.849
H -1.922 1.398 -2.146
C 0.637 -0.423 2.177
C -2.192 0.387 -0.228
C -0.248 -0.001 -1.926
O 1.552 1.197 -0.096
H 0.471 0.689 -2.368
H 0.683 1.459 0.241
O 0.056 -1.959 -0.608
H -1.912 -0.504 0.318
H -3.224 0.702 -0.143
H 2.492 -0.477 -0.671
C 1.745 -0.801 1.303
C -0.283 -0.081 2.877
C 1.600 -0.206 -0.098
H 2.680 -0.439 1.729